Distorted molecules: calculated positions (pm) and forces (nN, ±0.014); atoms in the order of the SMILES, hydrogens last

# c1ccc(Oc2ccc([C@H]3CO3)[nH]2)cc1

Energy above the relaxed shape: 81 zJ

atom  x (pm)  y (pm)  z (pm)  Fx (nN)  Fy (nN)  Fz (nN)
C1    -258.5  147.5   -298.5  1.570    -3.019   4.013
C2    -155.4  191.5   -211.9  -1.962   -0.452   -1.485
C3    -115.7  117.5   -102.1  -1.570   -0.957   -2.507
C4    -175.7  -5.5    -84.3   0.874    -1.510   3.501
O5    -141.3  -91.0   24.5    -0.435   0.843    -1.254
C6    -41.9   -49.1   105.5   1.372    -0.546   -0.969
C7    -42.3   20.5    221.1   -0.186   0.365    1.402
C8    92.7    31.5    262.8   2.486    0.980    -0.016
C9    175.4   -26.5   164.5   -4.623   1.404    2.708
C10   316.3   -45.6   160.0   2.286    -1.250   -2.146
C11   372.9   -177.9  129.6   3.291    2.808    -0.126
O12   369.5   -75.7   25.1    -0.850   -0.787   1.754
N13   88.8    -77.8   73.8    0.052    -1.682   -3.660
C14   -277.4  -53.8   -160.3  -1.260   1.544    -3.658
C15   -317.8  22.2    -272.1  1.462    1.882    1.229
H16   -290.5  206.8   -377.0  -0.793   1.576    -2.287
H17   -111.7  285.7   -234.8  0.739    0.967    0.167
H18   -37.1   147.6   -42.0   2.058    0.981    1.874
H19   -130.1  57.1    270.5   -0.122   0.090    0.240
H20   131.8   84.6    350.8   -0.642   -0.656   -0.813
H21   375.1   27.3    211.2   0.527    0.318    0.704
H22   308.8   -258.8  117.4   -1.837   -1.958   -0.514
H23   475.8   -203.4  159.8   -1.040   0.325    -0.007
H24   116.9   -118.3  -17.0   -0.372   0.672    1.648
H25   -325.9  -146.6  -145.0  -0.136   -1.183   0.828
H26   -397.8  -9.1    -334.2  -0.887   -0.753   -0.622

# CP(C)(=O)[C@H]1CCC[C@@H](C(N)=O)C1

Energy above the relaxed shape: 57 zJ

atom  x (pm)  y (pm)  z (pm)  Fx (nN)  Fy (nN)  Fz (nN)
C1    183.0   -237.6  -79.2   0.034    -0.039   -0.010
P2    233.8   -87.0   5.8     -0.035   -0.168   -0.141
C3    244.7   -135.1  179.3   -0.008   0.004    -0.010
O4    358.8   -28.3   -47.0   -0.023   0.015    0.034
C5    93.5    28.2    -4.5    -2.495   -7.057   -5.522
C6    81.0    82.6    -147.1  0.006    -0.171   -0.179
C7    -28.5   188.1   -155.2  -0.017   0.015    0.047
C8    -161.8  133.1   -105.9  0.022    -0.011   -0.005
C9    -149.9  78.3    36.8    0.013    0.038    -0.032
C10   -282.7  17.9    77.8    -0.020   -0.062   0.005
N11   -358.3  93.3    162.0   -0.015   -0.012   -0.005
O12   -320.1  -90.4   36.7    0.003    0.046    0.018
C13   -39.9   -27.6   44.7    -0.037   -0.164   -0.090
H14   91.5    -279.5  -37.4   0.003    0.003    0.003
H15   168.3   -216.4  -184.9  -0.002   0.013    0.018
H16   263.5   -310.4  -69.8   -0.015   0.011    -0.001
H17   264.9   -46.6   239.5   0.006    0.021    0.021
H18   328.3   -204.0  190.1   0.004    0.003    -0.003
H19   153.7   -183.3  214.6   -0.006   -0.005   0.002
H20   120.2   101.3   52.7    2.658    7.445    5.824
H21   177.0   122.9   -179.4  -0.026   -0.001   0.015
H22   56.1    0.2     -214.9  0.001    0.042    -0.027
H23   0.1     274.5   -94.4   -0.012   -0.006   -0.010
H24   -38.8   223.7   -257.8  0.004    0.003    0.011
H25   -194.6  51.4    -170.7  0.003    0.000    -0.002
H26   -239.0  210.2   -109.8  -0.016   0.012    -0.001
H27   -124.7  160.9   104.1   -0.005   0.019    0.010
H28   -329.5  184.7   191.0   -0.002   -0.003   -0.005
H29   -450.7  61.2    184.6   0.022    0.011    0.002
H30   -71.1   -112.1  -16.9   -0.034   -0.013   0.022
H31   -31.9   -64.0   147.3   -0.007   0.009    0.009